## Calculated geometry (gas phase, Å, at the energy minimum)

### OC[C@@H](O)/C=C/F, C4H7FO2

Rotational constants (GHz): 6.712, 1.139, 1.032

14
C4H7FO2
C -2.062 -0.813 0.081
O 2.026 1.454 0.710
H -2.622 0.104 0.200
H 2.280 1.524 -0.214
O 0.764 0.401 -1.472
H 1.798 -0.608 0.679
H -0.507 1.222 -0.053
C -0.756 -0.897 -0.123
H 0.102 0.446 -2.164
C 0.098 0.324 -0.210
F -2.836 -1.902 0.169
H 0.789 0.303 1.818
H -0.286 -1.865 -0.238
C 1.213 0.307 0.816

### OC[C@@H](O)/C=C\F, C4H7FO2

Rotational constants (GHz): 5.060, 1.448, 1.330

14
C4H7FO2
H -0.712 0.284 -2.283
H 0.508 1.007 1.257
H -1.656 0.848 -0.891
C 0.106 0.028 1.035
H 0.948 1.703 -1.473
H -0.228 -0.445 3.098
C -0.649 0.663 -1.259
C -0.278 -0.724 2.057
O 0.042 1.893 -1.216
H -0.521 -1.327 -0.487
H 1.865 -1.063 -0.364
O 1.338 -0.526 -0.958
C 0.028 -0.388 -0.399
F -0.793 -1.954 1.884